**Calculated conformers of C[C@H](O[C@H]1CCCCS1)P(C)C (isolated molecules, atoms numbered as in the SMILES, hydrogens last, machine-learned potential, ±0.4 kJ/mol)**

{"conformer": "1", "shape": "C1-C2-O3-C4 122°; C2-O3-C4-C5 168°; C1-C2-P10-C11 71°; O3 on C4 axial", "relative_energy_kj_per_mol": 0.00}
{"conformer": "2", "shape": "C1-C2-O3-C4 154°; C2-O3-C4-C5 164°; C1-C2-P10-C11 -65°; O3 on C4 axial", "relative_energy_kj_per_mol": 2.62}
{"conformer": "3", "shape": "C1-C2-O3-C4 77°; C2-O3-C4-C5 141°; C1-C2-P10-C11 177°; O3 on C4 axial", "relative_energy_kj_per_mol": 8.39}
{"conformer": "4", "shape": "C1-C2-O3-C4 121°; C2-O3-C4-C5 167°; C1-C2-P10-C11 173°; O3 on C4 equatorial", "relative_energy_kj_per_mol": 9.79}
{"conformer": "5", "shape": "C1-C2-O3-C4 154°; C2-O3-C4-C5 161°; C1-C2-P10-C11 39°; O3 on C4 equatorial", "relative_energy_kj_per_mol": 12.46}